## Computed vibrations (isolated molecules, harmonic)

### C=CC[C@@H](C=C)OC(=O)COC, C9H14O3

Vibrational wavenumbers, cm⁻¹: 33, 46, 68, 73, 96, 112, 131, 145, 194, 213, 274, 306, 351, 380, 420, 443, 471, 564, 585, 653, 669, 736, 884, 920, 941, 946, 950, 971, 979, 1016, 1019, 1022, 1046, 1061, 1140, 1160, 1178, 1185, 1229, 1247, 1262, 1287, 1320, 1323, 1330, 1378, 1385, 1417, 1454, 1456, 1466, 1481, 1486, 1498, 1523, 1695, 1699, 1814, 3003, 3007, 3033, 3070, 3089, 3092, 3103, 3142, 3151, 3156, 3160, 3168, 3237, 3256
Zero-point energy: 573.0 kJ/mol
Entropy at 298.15 K (vibrations below 60 cm^-1 counted as 60): 492.8 J/(mol K)
Rotational constants (GHz): 1.183, 0.620, 0.463

### C=CC[C@@H](C=C)OC(=O)Cc1ccc(N)cc1, C14H17NO2

Vibrational wavenumbers, cm⁻¹: 6, 35, 44, 56, 72, 89, 95, 112, 145, 190, 206, 272, 278, 288, 340, 362, 392, 406, 415, 438, 441, 475, 516, 566, 621, 637, 650, 654, 668, 716, 744, 821, 829, 841, 863, 874, 940, 942, 942, 947, 950, 961, 971, 982, 1011, 1017, 1028, 1035, 1062, 1093, 1139, 1143, 1155, 1159, 1199, 1227, 1259, 1285, 1291, 1304, 1321, 1323, 1328, 1348, 1359, 1378, 1392, 1452, 1455, 1473, 1479, 1481, 1558, 1635, 1657, 1675, 1695, 1698, 1791, 3030, 3069, 3077, 3090, 3138, 3144, 3154, 3154, 3166, 3167, 3169, 3184, 3188, 3238, 3254, 3565, 3667
Zero-point energy: 742.6 kJ/mol
Entropy at 298.15 K (vibrations below 60 cm^-1 counted as 60): 557.4 J/(mol K)
Rotational constants (GHz): 0.884, 0.282, 0.260

### C=CC[C@@H](C=C)OC(=O)Cc1ccccc1, C14H16O2

Vibrational wavenumbers, cm⁻¹: 15, 44, 52, 61, 77, 84, 90, 120, 162, 207, 240, 293, 299, 364, 399, 410, 420, 438, 478, 510, 539, 628, 636, 641, 692, 706, 731, 781, 855, 858, 864, 925, 937, 941, 948, 952, 963, 970, 987, 1005, 1012, 1017, 1019, 1034, 1050, 1068, 1100, 1134, 1157, 1174, 1200, 1203, 1225, 1261, 1286, 1291, 1318, 1324, 1329, 1336, 1363, 1366, 1383, 1455, 1469, 1479, 1482, 1489, 1533, 1634, 1653, 1694, 1700, 1790, 3032, 3077, 3080, 3101, 3142, 3142, 3146, 3157, 3160, 3175, 3178, 3188, 3196, 3207, 3236, 3241
Zero-point energy: 698.7 kJ/mol
Entropy at 298.15 K (vibrations below 60 cm^-1 counted as 60): 534.1 J/(mol K)
Rotational constants (GHz): 0.965, 0.336, 0.316